Computed electron affinities of radicals (isolated molecules, 298.15 K, ±0.5 kcal/mol)

radical: anion, electron affinity (kcal/mol)
C=NC(=O)[CH]B(O)O: C=NC(=O)[CH-]B(O)O, 62.3
C=NC(=O)CB([O])O: C=NC(=O)CB([O-])O, 82.8